Relaxed molecules, calculated positions (Å). Atoms in the order of the SMILES, hydrogens last

Positions:
C1 -0.641 1.249 2.038
C2 -0.694 -0.079 1.912
C3 -0.362 -1.009 3.040
C4 -1.061 -0.749 0.624
C5 -1.340 0.104 -0.595
C6 -0.317 -0.393 -1.305
C7 0.228 -0.153 -2.668
O8 1.597 0.212 -2.641
C9 1.797 1.475 -2.043
C10 0.151 -1.320 -0.203
H11 -0.884 1.903 1.213
H12 -0.351 1.709 2.972
H13 -0.047 -0.465 3.927
H14 0.437 -1.694 2.750
H15 -1.227 -1.622 3.298
H16 -1.818 -1.517 0.809
H17 -2.103 0.841 -0.808
H18 0.183 -1.065 -3.262
H19 -0.363 0.620 -3.173
H20 1.498 1.477 -0.992
H21 2.857 1.697 -2.118
H22 1.228 2.249 -2.568
H23 1.126 -1.078 0.221
H24 0.106 -2.386 -0.427

Bonds of each atom but hydrogen, with their lengths:
C1: C2 1.335, H11 1.080, H12 1.081
C2: C1 1.335, C3 1.499, C4 1.498
C3: C2 1.499, H13 1.087, H14 1.092, H15 1.091
C4: C2 1.498, C5 1.514, C10 1.574, H16 1.094
C5: C4 1.514, C6 1.341, H17 1.082
C6: C5 1.341, C7 1.487, C10 1.514
C7: C6 1.487, O8 1.417, H18 1.089, H19 1.096
O8: C7 1.417, C9 1.412
C9: O8 1.412, H20 1.093, H21 1.086, H22 1.095
C10: C4 1.574, C6 1.514, H23 1.090, H24 1.090

Double bonds: C1=C2, C5=C6

SMILES: C=C(C)[C@H]1C=C(COC)C1


Positions:
N1 -0.503 1.262 -1.150
C2 -0.206 -0.070 -0.674
C3 1.239 -0.289 -0.267
C4 0.869 -0.642 0.962
F5 1.543 -1.067 2.023
C6 -0.608 -0.483 0.798
H7 -0.175 1.953 -0.487
H8 -1.500 1.394 -1.264
H9 -0.568 -0.792 -1.406
H10 2.173 -0.202 -0.798
H11 -1.198 -1.393 0.897
H12 -1.065 0.327 1.364

Bonds of each atom but hydrogen, with their lengths:
N1: C2 1.445, H7 1.012, H8 1.012
C2: N1 1.445, C3 1.517, C6 1.581, H9 1.090
C3: C2 1.517, C4 1.331, H10 1.078
C4: C3 1.331, F5 1.327, C6 1.495
F5: C4 1.327
C6: C2 1.581, C4 1.495, H11 1.089, H12 1.089

Double bond: C3=C4

SMILES: N[C@H]1C=C(F)C1